**Computed isomers of C12H18N6OS (gas phase, 298.15 K, machine-learned potential, ±1.3 kJ/mol)**

| isomer | ΔH relative to the lowest isomer listed (kJ/mol) |
| --- | --- |
| C[C@@H](c1nc(NN)no1)[C@@H]1CC[C@@H](Sc2cc[nH]n2)C1 | 8.9 |
| C[C@@H](c1nc(NN)no1)[C@H]1CC[C@H](Sc2cc[nH]n2)C1 | 6.5 |
| C[C@@H](c1nc(NN)no1)[C@@H]1CC[C@H](Sc2cc[nH]n2)C1 | 1.0 |
| C[C@@H](c1nc(NN)no1)[C@H]1CC[C@@H](Sc2cc[nH]n2)C1 | 0.0 |